Bonds broken and formed (calculated, gas phase, 298.15 K, bond dissociation enthalpies in kcal/mol, machine-learned potential, ±0.5 kcal/mol)

CC(C)C(C)CCN(C)C + S (hydrogen sulfide) -> CS (methanethiol) + CC(C)CCCN(C)C
Broken: C-C in CC(C)C(C)CCN(C)C 87.5, S-H in S (hydrogen sulfide) 90.9
Formed: C-S in CS (methanethiol) 74.4, C-H in CC(C)CCCN(C)C 99.3
ΔH = 178.4 - 173.7 = 4.7 kcal/mol

CCc1cc(C#N)on1 + ClCl (chlorine) -> N#Cc1cc(CCl)no1 + CCl (chloromethane)
Broken: C-C in CCc1cc(C#N)on1 81.7, Cl-Cl in ClCl (chlorine) 57.8
Formed: C-Cl in N#Cc1cc(CCl)no1 72.9, C-Cl in CCl (chloromethane) 83.6
ΔH = 139.5 - 156.5 = -17.0 kcal/mol

N#Cc1ccc(C=O)[nH]1 + N (ammonia) -> NC=O (formamide) + N#Cc1ccc[nH]1
Broken: C-C in N#Cc1ccc(C=O)[nH]1 108.6, N-H in N (ammonia) 107.2
Formed: C-N in NC=O (formamide) 99.4, C-H in N#Cc1ccc[nH]1 120.3
ΔH = 215.8 - 219.7 = -3.9 kcal/mol